Calculated positions (Å) and forces (eV/Å, ±0.009), distorted molecules. Atoms in the order of the SMILES, hydrogens last

O=C(O)[C@@H](NO)B(O)O

Energy above the relaxed shape: 3.118 eV

atom x y z Fx Fy Fz
O1 -1.347 -0.664 -1.752 1.001 1.113 2.238
C2 -0.815 -0.818 -0.613 -2.475 -1.994 -6.798
O3 -0.783 -2.015 -0.183 2.278 -0.250 5.263
C4 -0.197 0.149 0.151 6.336 0.472 1.870
N5 0.496 -0.304 1.397 -5.867 -8.283 -8.762
O6 -0.226 -0.765 2.388 -2.645 -1.965 2.497
B7 0.717 1.261 -0.654 -3.911 -2.236 -3.398
O8 0.335 1.523 -2.023 1.642 0.134 3.261
O9 1.665 1.865 -0.019 -0.225 -1.663 3.654
H10 -1.122 -2.639 -0.733 -1.772 -2.282 -2.930
H11 -0.917 0.675 0.508 -5.172 4.067 1.946
H12 1.065 0.252 1.656 8.991 9.145 4.361
H13 -0.211 -1.737 2.280 -0.074 0.841 0.259
H14 -0.397 0.925 -2.163 -0.700 -0.556 -0.583
H15 2.031 2.411 -0.615 2.594 3.453 -2.877

CC(=O)/C=C(\O)CC(C)=O

Energy above the relaxed shape: 1.365 eV

atom x y z Fx Fy Fz
C1 0.725 1.930 -2.922 -0.040 2.660 0.711
C2 0.249 0.784 -2.152 -1.241 -0.002 1.641
O3 0.109 -0.308 -2.677 0.137 -1.582 -0.817
C4 -0.191 0.933 -0.742 1.648 2.573 -2.373
C5 -0.594 -0.145 -0.096 -0.183 4.484 6.233
O6 -0.659 -1.305 -0.472 -0.238 -5.613 -3.288
C7 -0.940 -0.022 1.433 -0.787 0.521 -0.744
C8 0.164 -0.631 2.354 -0.304 5.149 0.091
C9 0.227 -2.059 2.442 -1.258 -0.436 5.255
O10 0.852 0.227 2.967 -1.170 -2.835 -1.196
H11 -0.091 2.734 -2.877 1.083 -1.073 -0.301
H12 1.039 1.729 -3.935 -0.227 -0.288 -0.117
H13 1.575 2.386 -2.376 -0.351 -0.160 -0.292
H14 -0.035 1.903 -0.246 -0.356 -0.754 -0.175
H15 -0.385 -1.269 -1.438 -0.066 -0.291 -0.007
H16 -1.931 -0.596 1.500 1.285 0.882 0.340
H17 -1.038 1.086 1.711 -0.045 -1.811 -0.351
H18 1.085 -2.302 3.056 0.017 -0.403 0.175
H19 0.277 -2.509 1.560 0.147 -1.801 -3.854
H20 -0.763 -2.444 2.962 1.949 0.777 -0.930

N#CC/C=C\c1cccc(F)c1

Energy above the relaxed shape: 3.210 eV

atom x y z Fx Fy Fz
N1 0.768 4.042 -0.697 0.142 0.828 -0.202
C2 0.251 3.366 0.079 0.448 -1.090 -1.326
C3 -0.260 2.279 0.868 -1.080 1.659 3.663
C4 -1.557 1.585 0.428 -0.303 12.977 4.083
C5 -1.628 0.436 0.115 -2.745 -12.133 -4.311
C6 -0.532 -0.552 -0.127 0.431 0.156 -0.556
C7 0.718 -0.127 -0.733 0.001 1.518 0.088
C8 1.759 -1.049 -0.946 -1.747 -2.432 1.246
C9 1.538 -2.430 -0.497 1.671 5.607 -2.432
C10 0.326 -2.611 -0.012 3.498 -9.614 1.672
F11 0.273 -4.048 0.455 -0.535 2.169 -0.788
C12 -0.726 -1.956 0.190 -4.192 6.586 0.030
H13 -0.488 2.924 1.831 -0.126 -1.534 -1.211
H14 0.549 1.628 1.256 -0.504 0.134 -0.820
H15 -2.569 2.211 0.576 2.616 -1.198 -0.468
H16 -2.710 0.097 -0.140 2.019 -0.048 0.521
H17 0.939 1.011 -1.039 -0.910 -2.811 0.705
H18 2.662 -0.828 -1.447 0.684 0.521 -0.324
H19 2.207 -3.187 -0.737 0.963 -1.216 0.082
H20 -1.647 -2.370 0.527 -0.331 -0.080 0.349

FC(F)(F)OCCCc1ccc(Cl)cc1

Energy above the relaxed shape: 8.494 eV

atom x y z Fx Fy Fz
F1 -1.694 2.147 3.255 -1.445 -2.736 -0.675
C2 -1.189 0.729 2.968 -0.578 8.659 -6.223
F3 0.070 1.278 2.808 -0.068 -3.433 -0.620
F4 -1.356 0.121 3.987 -0.452 -3.663 3.193
O5 -1.868 0.184 1.712 1.673 -1.672 9.660
C6 -1.788 0.940 0.653 6.837 1.706 -2.817
C7 -1.962 -0.036 -0.448 -12.696 14.116 -1.565
C8 -1.288 -1.041 -0.670 13.874 -15.399 -0.614
C9 0.386 -0.810 -0.958 -3.811 -1.683 8.065
C10 1.301 -0.857 0.310 -0.316 1.997 -10.441
C11 2.575 -0.568 -0.058 0.870 3.508 -0.982
C12 2.904 0.052 -1.411 1.680 -2.252 1.689
Cl13 4.660 0.339 -1.682 -1.314 0.197 0.150
C14 2.041 -0.102 -2.462 2.161 0.376 -1.252
C15 0.815 -0.591 -2.150 -2.895 1.502 -4.648
H16 -2.295 1.834 0.707 -2.123 1.492 -0.394
H17 -0.655 1.362 0.588 -2.032 -0.840 -0.158
H18 -1.999 0.654 -1.411 -0.155 -1.048 1.427
H19 -3.095 -0.296 -0.297 1.487 0.111 -0.563
H20 -1.465 -1.847 -1.424 -0.857 1.273 0.257
H21 -1.059 -1.708 0.262 -1.120 0.931 -1.091
H22 1.297 -1.239 1.191 -1.810 -2.281 5.605
H23 3.168 -0.335 0.841 0.854 -0.520 -1.017
H24 2.135 0.049 -3.562 1.047 0.376 1.274
H25 0.042 -0.463 -3.020 1.193 -0.717 1.742

OB(O)[C@@H]1C=CCC[C@H]1c1ccccc1

Energy above the relaxed shape: 11.588 eV

atom x y z Fx Fy Fz
O1 2.035 0.533 -3.312 -5.096 2.731 -6.073
B2 0.991 0.979 -2.645 -2.928 3.631 1.298
O3 -0.117 1.651 -3.480 3.409 -2.588 2.026
C4 0.949 1.069 -0.947 -7.953 1.281 -2.416
C5 2.010 0.793 -0.038 -5.616 -9.580 -1.738
C6 2.281 -0.539 0.152 0.161 4.336 -0.095
C7 1.458 -1.663 0.046 -3.670 -2.160 2.247
C8 0.231 -1.362 -0.768 0.691 -3.720 -3.685
C9 -0.333 -0.035 -0.699 0.262 4.181 -2.125
C10 -0.942 0.205 0.629 -6.366 -7.426 -8.831
C11 -0.535 0.838 1.560 5.189 6.644 13.798
C12 -1.362 0.714 2.947 11.337 7.471 -0.483
C13 -2.446 0.084 3.073 1.187 4.332 10.644
C14 -2.891 -0.277 2.010 -10.798 -10.568 -10.988
C15 -2.225 -0.493 0.893 1.679 -1.519 -6.788
H16 2.595 0.183 -2.784 6.285 -3.777 5.408
H17 0.222 1.352 -4.339 -0.611 0.480 -0.094
H18 0.224 2.076 -0.722 2.467 -2.113 -0.525
H19 2.587 1.484 -0.114 7.851 7.597 0.809
H20 3.142 -0.680 0.615 4.003 -0.883 2.037
H21 1.044 -1.888 1.093 0.729 0.309 -0.737
H22 1.916 -2.629 -0.194 0.169 0.517 -0.420
H23 0.604 -1.592 -1.797 -0.136 0.901 -0.035
H24 -0.484 -2.191 -0.811 -0.353 0.171 1.102
H25 -1.081 0.301 -1.591 1.393 -1.393 2.190
H26 0.564 1.330 1.633 -2.992 -0.843 -0.137
H27 -0.834 1.500 3.781 -1.720 -2.614 -2.049
H28 -3.007 0.400 3.881 -1.290 -0.550 1.944
H29 -3.903 -1.032 2.043 2.199 2.360 -0.151
H30 -2.569 -1.334 -0.241 0.519 2.793 3.869

CONC(=S)NB(O)O

Energy above the relaxed shape: 7.972 eV

atom x y z Fx Fy Fz
C1 -2.526 -0.188 -1.205 3.027 -3.952 2.526
O2 -1.170 0.644 -1.308 -6.214 1.449 2.084
N3 -0.131 -0.171 -1.424 -18.111 -0.821 -17.880
C4 0.779 -0.185 -0.797 15.555 0.047 13.157
S5 2.213 -0.737 -1.210 3.877 -1.691 -1.625
N6 0.581 0.270 0.401 -3.599 4.182 8.788
B7 1.361 0.275 1.726 0.395 0.403 -0.902
O8 2.651 -0.111 1.868 1.358 -0.719 -2.630
O9 0.794 0.802 2.870 -13.502 -0.730 -22.091
H10 -3.447 0.348 -0.906 1.114 0.356 -0.660
H11 -2.588 -0.929 -2.090 -0.025 1.760 1.184
H12 -2.273 -1.054 -0.174 -0.811 2.732 -3.039
H13 -0.150 -0.182 -2.430 1.579 -1.506 -0.326
H14 -0.518 0.812 0.642 4.330 -2.293 -1.317
H15 3.126 -0.342 0.968 -1.766 0.491 2.250
H16 1.179 0.816 3.511 12.797 0.294 20.480

CC(C)(C)/C=C/C=C/c1ccc(C#N)cc1

Energy above the relaxed shape: 4.030 eV

atom x y z Fx Fy Fz
C1 -3.577 -1.389 1.227 -0.011 -0.094 -0.943
C2 -3.579 -0.598 -0.040 1.032 1.903 -2.085
C3 -4.488 0.678 0.185 5.760 0.198 -5.911
C4 -4.154 -1.445 -1.248 -0.010 5.302 -0.709
C5 -2.147 -0.060 -0.487 0.605 -1.231 1.967
C6 -0.997 -0.343 0.210 0.509 2.528 -3.349
C7 0.440 0.094 -0.099 -5.992 1.674 -4.450
C8 1.475 -0.231 0.564 1.949 -1.155 2.997
C9 2.795 0.182 0.327 0.316 0.274 -0.708
C10 3.800 -0.158 1.187 2.891 3.996 -3.015
C11 5.101 0.488 0.942 -3.431 -6.631 7.014
C12 5.356 1.053 -0.142 3.031 4.373 -6.928
C13 6.661 1.537 -0.545 -2.046 -1.315 1.637
N14 7.776 1.743 -0.624 2.650 0.847 -0.671
C15 4.389 1.295 -1.075 -2.355 2.120 -2.708
C16 3.069 0.946 -0.793 1.727 1.287 -2.458
H17 -2.947 -2.272 1.084 -0.511 -0.164 0.457
H18 -4.644 -1.541 1.315 -0.123 -1.034 0.731
H19 -3.252 -0.800 2.059 0.320 0.234 0.551
H20 -5.432 0.441 0.297 -4.746 -0.989 0.760
H21 -4.314 1.309 -0.864 -0.834 -1.246 2.783
H22 -4.017 1.174 0.944 0.570 1.683 2.055
H23 -4.081 -0.650 -2.190 -0.195 -2.233 2.079
H24 -5.229 -1.518 -1.042 0.363 -1.043 -0.329
H25 -3.500 -2.246 -1.434 0.067 -1.501 -0.321
H26 -2.042 0.580 -1.330 -0.396 0.248 -0.941
H27 -1.171 -0.761 1.102 -0.028 -2.024 3.212
H28 0.535 0.741 -1.093 -0.233 -1.502 2.219
H29 1.475 -0.726 1.506 -1.010 -0.837 0.569
H30 3.704 -0.675 2.041 -0.652 -1.908 2.722
H31 5.831 0.060 1.568 1.171 0.431 0.885
H32 4.648 1.953 -2.013 -0.606 -1.580 1.900
H33 2.350 1.292 -1.563 0.218 -0.613 0.987

CN(C)CC[C@@H](F)Br

Energy above the relaxed shape: 5.914 eV

atom x y z Fx Fy Fz
C1 0.122 1.938 -0.982 -1.221 1.958 2.628
N2 -0.035 0.597 -0.673 -1.850 -5.557 2.746
C3 0.352 -0.477 -1.824 3.130 12.811 -0.700
C4 0.736 0.089 0.748 -6.770 2.014 -2.531
C5 0.304 -1.225 1.242 -4.232 1.768 -5.637
C6 -1.302 -1.108 1.446 4.103 0.053 -5.316
F7 -1.547 -2.333 1.690 -2.262 -5.563 1.592
Br8 -1.883 -0.079 2.751 -1.131 2.714 2.840
H9 -0.413 2.195 -1.824 -1.656 0.272 -2.027
H10 -0.514 2.841 -0.101 2.598 -2.873 -2.234
H11 1.114 2.076 -1.313 1.933 1.574 0.485
H12 -0.190 0.033 -2.751 1.453 -1.719 1.681
H13 0.171 -1.385 -1.621 -1.611 -6.449 1.636
H14 1.527 -0.156 -1.736 -2.270 -1.657 -1.444
H15 0.532 0.932 1.385 -0.406 -0.049 0.675
H16 1.605 0.230 0.413 7.574 0.287 -1.988
H17 0.506 -2.124 0.618 -0.016 0.840 0.715
H18 0.591 -1.188 2.150 2.581 -1.144 6.423
H19 -1.758 -0.893 0.470 0.050 0.723 0.455